# Electron affinities of radicals, computed (isolated molecules, 298.15 K, from a machine-learned potential, ±0.5 kcal/mol)

radical: anion | electron affinity (kcal/mol)
O=[N+]([O-])C1CCN([S])C1: O=[N+]([O-])C1CCN([S-])C1 | 41.2